# Conformers of CCc1nc(OC(F)(F)F)no1, computed (gas phase, atoms numbered as in the SMILES, hydrogens last, machine-learned potential, ±0.4 kJ/mol)

| conformer | shape | energy above the lowest (kJ/mol) |
| --- | --- | --- |
| 1 | C1-C2-C3-N4 0°; N4-C5-O6-C7 179°; C5-O6-C7-F8 -180° | 0.0 |
| 2 | C1-C2-C3-N4 -90°; N4-C5-O6-C7 0°; C5-O6-C7-F8 -61° | 2.0 |